## Computed vibrations of C[C@H]1CNC[C@@H](CN)[C@]1(B(O)O)N(C)C(=O)n1ncnn1, C10H20BN7O3 (gas phase, harmonic)

Frequencies (harmonic, cm-1): 32, 47, 53, 77, 91, 144, 147, 150, 178, 180, 191, 202, 209, 232, 249, 272, 282, 283, 302, 322, 327, 342, 346, 382, 425, 437, 451, 473, 506, 526, 578, 588, 643, 658, 668, 704, 718, 741, 759, 808, 860, 888, 899, 908, 922, 938, 956, 962, 989, 1006, 1018, 1023, 1031, 1046, 1067, 1070, 1115, 1127, 1144, 1148, 1153, 1170, 1182, 1192, 1194, 1215, 1232, 1234, 1257, 1266, 1314, 1315, 1329, 1341, 1347, 1349, 1366, 1381, 1385, 1404, 1416, 1423, 1424, 1443, 1448, 1480, 1489, 1490, 1498, 1500, 1502, 1503, 1505, 1515, 1528, 1655, 1778, 2982, 2994, 3017, 3027, 3036, 3043, 3068, 3084, 3101, 3112, 3115, 3139, 3146, 3172, 3296, 3324, 3500, 3518, 3603, 3846
Zero-point energy: 214.7 kcal/mol
Entropy at 298.15 K (vibrations below 60 cm^-1 counted as 60): 598.7 J/(mol K)
Rotational constants (GHz): 0.559, 0.235, 0.211